Calculated geometry (gas phase, Å, at the energy minimum):

35
C11H20N2OSi
C -1.6038 -0.6640 0.1271
H 0.5681 -0.2225 -3.4505
H -0.5595 -4.9522 1.4180
H 0.9897 1.4769 -3.6478
C 0.4889 -2.0780 1.2263
H -2.3420 2.0637 -1.2304
N 0.0575 2.7712 0.7270
H -2.4405 -0.1192 -0.2896
O -0.3455 -4.6850 2.3142
N 0.6365 3.8018 1.5276
C -0.8166 -2.4009 1.5973
H -2.3054 0.8674 -2.5360
H 1.3073 -2.6403 1.6594
H -0.7373 -3.1891 3.5871
C -1.8653 -1.6866 1.0350
C 0.7621 -1.0637 0.3136
H -2.8867 -1.9234 1.3050
H 2.4161 0.2723 -0.0841
Si -0.0730 1.1008 -1.4589
H 2.8709 -1.2542 0.6690
C -1.7464 1.6705 -2.0543
H 1.8222 2.3983 -0.4231
C 2.1981 -0.7946 -0.0525
H 2.0093 0.4263 -2.6678
H 0.2513 4.6796 1.2062
H -1.6193 2.4717 -2.7845
H 2.4327 -1.2056 -1.0351
C 0.7355 2.5423 -0.5424
C 0.9780 0.6484 -2.9371
C -1.0708 -3.4973 2.5968
H -2.1445 -3.6960 2.6548
C -0.3006 -0.3286 -0.2575
H 0.6117 3.4360 -1.1632
H 0.0813 1.9295 1.2868
H 1.6403 3.8444 1.3638

Structure: Cc1cc(CO)ccc1[Si](C)(C)CNN

20
C7H7F3N2O
H 3.3862 0.7394 0.4974
H 0.2508 2.3374 0.5421
N 1.2218 -0.8650 0.3193
F -1.1151 -3.1679 -1.0006
C 1.2859 0.4489 0.5901
C -2.1594 1.5199 -0.5633
C 0.2066 1.2795 0.3244
F 0.2711 -3.4933 0.6123
F 1.0024 -3.1135 -1.3778
O -3.1808 0.7439 -1.1215
C 0.0528 -2.7894 -0.4990
H 2.5221 2.0176 1.3732
H 2.7692 0.4216 2.1086
H -1.8702 2.3131 -1.2589
N -0.9975 -0.5936 -0.4973
H -2.8536 -0.1649 -1.1476
C -0.9336 0.7105 -0.2302
C 2.5640 0.9493 1.1790
C 0.0892 -1.2978 -0.2027
H -2.5122 2.0041 0.3525

Structure: Cc1cc(CO)nc(C(F)(F)F)n1

22
C7H11N3O
H -1.3173 2.6029 1.3674
H 0.2658 -1.9102 -1.7401
C 0.0411 -1.0987 -1.0608
N 0.3777 2.4108 2.4329
H -2.5267 -1.7571 -2.0849
N 0.7179 0.2399 0.8055
C -2.1641 -0.7391 -2.2240
H 2.4034 -0.3788 1.6381
C -1.3970 0.6266 -0.2602
H 2.1176 -2.5277 0.0322
H 0.5281 1.7770 3.2069
C 0.9402 -0.7484 -0.0737
H 2.9042 -1.1736 -0.7783
C 2.2721 -1.4479 0.0730
O 2.9145 -1.1159 1.2774
N -0.6739 1.8879 1.6574
H -1.7107 -0.6845 -3.2130
C -1.1625 -0.3901 -1.1641
H 1.2304 2.3867 1.8823
H -3.0177 -0.0658 -2.1981
H -2.3142 1.1997 -0.2935
C -0.4288 0.9061 0.7175

Structure: Cc1cc(CO)nc(NN)c1